Calculated geometry (isolated molecules, Å, at the energy minimum)

32
C12H15F2N3
H 2.833 -3.227 -0.875
C -0.976 -0.018 -1.278
N 0.304 -0.241 1.267
H 0.327 0.007 2.246
N 1.428 -2.332 1.832
H -1.176 1.834 1.450
C 0.474 0.425 -1.096
H -4.538 1.412 -0.704
C -4.237 0.682 0.037
C 1.721 1.667 0.741
H 0.648 1.313 -1.706
H 2.484 -0.152 -1.680
H -1.260 -0.078 -2.328
C 1.655 -1.544 -0.280
C -1.817 1.027 -0.506
F 1.582 2.209 1.984
H 1.214 -1.163 -2.350
H -0.598 2.753 0.064
H -1.111 -1.008 -0.837
H -2.668 -0.336 0.988
C -2.951 0.399 0.240
N 2.321 -2.750 -0.158
H 2.612 1.039 0.751
F 1.939 2.701 -0.117
C 1.529 -0.634 -1.447
C -0.806 1.748 0.430
C 0.464 0.903 0.372
C 1.121 -1.326 0.956
C 2.153 -3.171 1.122
H 2.578 -4.089 1.487
H -2.231 1.752 -1.208
H -5.018 0.196 0.603

Structure: C=C[C@@H]1C[C@@H]2Cc3[nH]cnc3N[C@]2(C(F)F)C1

32
C12H15F2N3
F 0.120 3.156 0.159
H 2.680 -0.538 0.678
H 3.820 -1.115 -2.039
C -0.066 2.279 -0.865
C -2.001 -0.477 2.657
C 1.928 -0.412 -1.332
C -3.020 -1.204 3.113
F -1.135 2.729 -1.580
C -0.350 0.882 -0.347
C -1.453 -0.554 1.269
H -3.522 -1.921 2.475
H -2.516 0.827 -0.082
N -0.473 -0.044 -1.470
C 2.124 0.145 0.030
C 0.744 -0.451 -2.010
H -1.626 1.622 1.215
H 0.813 1.148 1.409
C 0.733 0.384 0.634
H 2.689 1.081 0.001
H -1.520 0.236 3.322
C 0.070 -0.859 1.234
N 2.842 -0.971 -2.206
H -3.378 -1.103 4.127
H 0.263 -1.723 0.598
H -1.987 -1.333 0.727
H 0.465 -1.080 2.226
N 0.885 -1.002 -3.255
H 2.645 -1.757 -4.183
C 2.164 -1.303 -3.335
H 0.809 2.321 -1.514
C -1.606 0.787 0.512
H -1.143 0.249 -2.166

Structure: C=C[C@@H]1C[C@H]2Cc3[nH]cnc3N[C@@]2(C(F)F)C1

23
C5H13NO2S2
O -0.872 1.340 0.961
O -0.679 -0.520 -0.682
H -1.296 2.708 -3.479
H 1.090 -0.065 -2.123
H -1.184 2.164 -1.797
C 1.502 0.898 -1.833
H -0.946 -0.551 2.874
H -1.142 0.974 -3.119
H -0.401 -3.200 1.422
S 0.936 2.188 -2.957
H 1.207 2.099 -0.147
N 1.166 1.131 -0.436
H -1.700 -2.923 2.580
H -1.702 -2.085 1.027
H 0.307 -1.695 3.307
H 1.358 0.065 2.063
C 0.713 -0.630 1.525
S -0.087 0.354 0.284
H 2.584 0.874 -1.948
C -0.275 -1.309 2.468
C -1.069 -2.443 1.834
C -0.847 1.974 -2.814
H 1.336 -1.348 0.992

Structure: CCCS(=O)(=O)NCSC

19
C9H6F4
C -0.325 -0.075 -0.251
H 1.110 1.197 -1.262
C -2.307 -0.894 -1.392
C -0.759 -0.709 0.919
C 0.923 0.689 -0.324
C -1.117 -0.176 -1.397
H -2.924 -0.979 -2.274
F 3.179 2.185 -0.711
H -0.174 -0.641 1.825
C -2.696 -1.507 -0.218
C -1.944 -1.428 0.943
H 1.737 0.326 1.610
F 4.167 0.841 0.654
H -2.290 -1.919 1.840
C 1.832 0.804 0.645
F 3.147 2.576 1.409
F -3.842 -2.202 -0.195
C 3.077 1.604 0.487
H -0.794 0.310 -2.308

Structure: Fc1ccc(/C=C/C(F)(F)F)cc1

28
C12H15N
H 1.901 0.215 1.099
H -1.283 -1.288 -0.438
C -0.575 0.740 -0.314
C 0.649 1.485 -2.280
H -2.328 -0.758 1.317
C 0.130 1.720 -1.015
H 0.577 -0.753 -4.654
H 0.743 -2.886 2.025
C 0.354 -0.820 2.143
H -0.473 0.909 3.149
H 1.192 2.267 -2.796
H -1.032 -2.409 2.233
C -0.631 0.284 2.278
H 1.165 0.795 -4.718
C -1.086 1.059 1.043
H -0.364 -1.716 -2.659
C 0.478 0.243 -2.892
H 2.064 0.262 2.848
C 0.001 -2.107 2.132
H -1.213 2.120 1.212
C -2.041 0.168 1.791
H 0.274 2.693 -0.561
C -0.742 -0.497 -0.937
C -0.222 -0.745 -2.201
C 1.779 -0.376 2.009
N 1.047 -0.024 -4.144
H -2.824 0.642 2.363
H 2.461 -1.223 1.970

Structure: C=C(C)[C@@H]1C[C@@H]1c1ccc(N)cc1

28
C12H15N
C -0.599 -1.824 0.790
H 2.648 0.495 -0.189
C -2.436 -0.505 3.330
H -1.273 -0.509 -1.575
H -0.355 -2.574 1.529
H -0.775 0.522 -3.733
H -2.737 -1.532 3.117
C -0.057 0.172 3.537
N 1.483 1.737 -4.425
C 0.376 -0.684 0.627
H -0.185 0.299 4.603
C 2.179 1.079 -2.190
C -0.019 0.514 -2.958
C 1.225 1.095 -3.207
H 0.953 1.370 -5.197
H 3.148 1.530 -2.359
H 1.236 -0.720 1.280
C 1.891 0.496 -0.963
C 0.651 -0.088 -0.704
C -1.072 -0.230 2.769
C -0.948 -0.452 1.304
H -2.466 -0.346 4.405
H -3.178 0.146 2.863
H 2.462 1.788 -4.657
C -0.296 -0.067 -1.729
H -1.099 -2.188 -0.095
H -1.674 0.087 0.705
H 0.917 0.389 3.123

Structure: C=C(C)[C@@H]1C[C@H]1c1ccc(N)cc1